# Computed electron affinities of radicals (isolated molecules, 298.15 K, from a machine-learned potential, ±0.02 eV)

radical,anion,electron affinity (eV)
[O]c1cccnc1F,[O-]c1cccnc1F,2.737